# Calculated reaction enthalpies from bond strengths (isolated molecules, 298.15 K, bond dissociation enthalpies in kJ/mol, ±2 kJ/mol)

ClCCCCC1CO1 + hydrogen peroxide, OO → OCCCl + (2-hydroxyethyl)oxirane, OCCC1CO1
Broken: C-C in ClCCCCC1CO1 374, O-O in hydrogen peroxide, OO 210
Formed: C-O in OCCCl 397, C-O in (2-hydroxyethyl)oxirane, OCCC1CO1 399
ΔH = 584 - 796 = -212 kJ/mol

ClCCCCCl + ammonia, N → NC(CCl)CCCl + hydrogen, [H][H]
Broken: C-H in ClCCCCCl 413, N-H in ammonia, N 449
Formed: C-N in NC(CCl)CCCl 362, H-H in hydrogen, [H][H] 435
ΔH = 862 - 797 = 65 kJ/mol